Bonds broken and formed, calculated (isolated molecules, 298.15 K, bond dissociation enthalpies in kJ/mol, ±2 kJ/mol)

NC1CCN([N+](=O)[O-])CC1 + chlorine, ClCl → O=[N+]([O-])N1CCC(Cl)CC1 + NCl: ΔH -11 kJ/mol
  broken: C-N in NC1CCN([N+](=O)[O-])CC1 361, Cl-Cl in chlorine, ClCl 242
  formed: C-Cl in O=[N+]([O-])N1CCC(Cl)CC1 358, N-Cl in NCl 256

NC1CCN(c2ccccc2)CC1 + hydrogen bromide, Br → bromobenzene, Brc1ccccc1 + NC1CCNCC1: ΔH 25 kJ/mol
  broken: C-N in NC1CCN(c2ccccc2)CC1 401, Br-H in hydrogen bromide, Br 365
  formed: C-Br in bromobenzene, Brc1ccccc1 343, N-H in NC1CCNCC1 398